Conformers (computed, gas phase, atoms numbered as in the SMILES, hydrogens last, machine-learned potential, ±0.4 kJ/mol):

**Cc1ncnc(NCC(=O)Nc2cc3ncccc3cn2)n1**

{"conformer": "1", "shape": "N5-C6-N7-C8 -177°; C6-N7-C8-C9 -84°; N7-C8-C9-O10 -109°; C8-C9-N11-C12 -175°; C9-N11-C12-C13 -4°; hydrogen bond N11-H···N22 2.00 Å", "energy_above_the_lowest_kj_per_mol": 0.00}
{"conformer": "2", "shape": "N5-C6-N7-C8 2°; C6-N7-C8-C9 -86°; N7-C8-C9-O10 -109°; C8-C9-N11-C12 -175°; C9-N11-C12-C13 -5°; hydrogen bond N11-H···N5 2.07 Å", "energy_above_the_lowest_kj_per_mol": 2.36}
{"conformer": "3", "shape": "N5-C6-N7-C8 5°; C6-N7-C8-C9 -87°; N7-C8-C9-O10 -109°; C8-C9-N11-C12 -178°; C9-N11-C12-C13 -3°; hydrogen bond N11-H···N5 2.06 Å", "energy_above_the_lowest_kj_per_mol": 2.59}
{"conformer": "4", "shape": "N5-C6-N7-C8 -171°; C6-N7-C8-C9 -83°; N7-C8-C9-O10 172°; C8-C9-N11-C12 177°; C9-N11-C12-C13 6°", "energy_above_the_lowest_kj_per_mol": 5.87}
{"conformer": "5", "shape": "N5-C6-N7-C8 11°; C6-N7-C8-C9 -82°; N7-C8-C9-O10 172°; C8-C9-N11-C12 177°; C9-N11-C12-C13 5°", "energy_above_the_lowest_kj_per_mol": 6.50}

**O=C(/C=C\c1cccs1)OCC(F)(F)F**

{"conformer": "1", "shape": "O1-C2-C3-C4 -1°; C3-C4-C5-C6 1°; O1-C2-O10-C11 0°; C2-O10-C11-C12 178°; O10-C11-C12-F13 61°", "energy_above_the_lowest_kj_per_mol": 0.00}
{"conformer": "2", "shape": "O1-C2-C3-C4 -1°; C3-C4-C5-C6 1°; O1-C2-O10-C11 -2°; C2-O10-C11-C12 -105°; O10-C11-C12-F13 60°", "energy_above_the_lowest_kj_per_mol": 1.00}
{"conformer": "3", "shape": "O1-C2-C3-C4 3°; C3-C4-C5-C6 -1°; O1-C2-O10-C11 -3°; C2-O10-C11-C12 -101°; O10-C11-C12-F13 61°", "energy_above_the_lowest_kj_per_mol": 1.05}

**CC(=O)Oc1cccc(Br)n1**

{"conformer": "1", "shape": "C1-C2-O4-C5 178°; C2-O4-C5-C6 75°", "energy_above_the_lowest_kj_per_mol": 0.00}
{"conformer": "2", "shape": "C1-C2-O4-C5 -26°; C2-O4-C5-C6 144°", "energy_above_the_lowest_kj_per_mol": 10.39}

**c1cnc2c(CO[C@H]3CNC[C@@H]4CCCC[C@H]43)cccc2c1**

{"conformer": "1", "shape": "C4-C5-C6-O7 -180°; C5-C6-O7-C8 180°; C6-O7-C8-C9 82°; O7 on C8 axial; C13 on C12 equatorial; C16 on C17 equatorial; C11 on C12 equatorial; C8 on C17 equatorial", "energy_above_the_lowest_kj_per_mol": 0.00}
{"conformer": "2", "shape": "C4-C5-C6-O7 -150°; C5-C6-O7-C8 78°; C6-O7-C8-C9 78°; O7 on C8 axial; C13 on C12 equatorial; C16 on C17 equatorial; C11 on C12 equatorial; C8 on C17 equatorial", "energy_above_the_lowest_kj_per_mol": 2.95}
{"conformer": "3", "shape": "C4-C5-C6-O7 70°; C5-C6-O7-C8 72°; C6-O7-C8-C9 95°; O7 on C8 axial; C13 on C12 equatorial; C16 on C17 equatorial; C11 on C12 equatorial; C8 on C17 equatorial", "energy_above_the_lowest_kj_per_mol": 4.04}
{"conformer": "4", "shape": "C4-C5-C6-O7 -67°; C5-C6-O7-C8 -64°; C6-O7-C8-C9 97°; O7 on C8 axial; C13 on C12 equatorial; C16 on C17 equatorial; C11 on C12 equatorial; C8 on C17 equatorial", "energy_above_the_lowest_kj_per_mol": 5.99}
{"conformer": "5", "shape": "C4-C5-C6-O7 -70°; C5-C6-O7-C8 -63°; C6-O7-C8-C9 100°; O7 on C8 axial; C13 on C12 equatorial; C16 on C17 equatorial; C11 on C12 equatorial; C8 on C17 equatorial", "energy_above_the_lowest_kj_per_mol": 6.13}

**c1cnc2c(CO[C@H]3CNC[C@@H]4CCCC[C@@H]43)cccc2c1**

{"conformer": "1", "shape": "C4-C5-C6-O7 -126°; C5-C6-O7-C8 100°; C6-O7-C8-C9 178°", "energy_above_the_lowest_kj_per_mol": 0.00}
{"conformer": "2", "shape": "C4-C5-C6-O7 -180°; C5-C6-O7-C8 180°; C6-O7-C8-C9 82°", "energy_above_the_lowest_kj_per_mol": 0.65}
{"conformer": "3", "shape": "C4-C5-C6-O7 180°; C5-C6-O7-C8 -179°; C6-O7-C8-C9 83°", "energy_above_the_lowest_kj_per_mol": 4.89}
{"conformer": "4", "shape": "C4-C5-C6-O7 180°; C5-C6-O7-C8 176°; C6-O7-C8-C9 155°", "energy_above_the_lowest_kj_per_mol": 5.91}
{"conformer": "5", "shape": "C4-C5-C6-O7 179°; C5-C6-O7-C8 -172°; C6-O7-C8-C9 173°", "energy_above_the_lowest_kj_per_mol": 7.38}

**CCO[C@H]1[C@@H](C)CC[C@]23CCC[C@H]2CC[C@@H]13**

{"conformer": "1", "shape": "C1-C2-O3-C4 176°; C2-O3-C4-C5 134°; O3 on C4 axial; C6 on C5 equatorial; C10 on C9 axial; C13 on C9 equatorial; C15 on C16 equatorial", "energy_above_the_lowest_kj_per_mol": 0.00}
{"conformer": "2", "shape": "C1-C2-O3-C4 177°; C2-O3-C4-C5 119°; O3 on C4 axial; C6 on C5 equatorial; C10 on C9 axial; C13 on C9 equatorial; C15 on C16 equatorial", "energy_above_the_lowest_kj_per_mol": 3.63}
{"conformer": "3", "shape": "C1-C2-O3-C4 81°; C2-O3-C4-C5 109°; O3 on C4 axial; C6 on C5 equatorial; C10 on C9 axial; C13 on C9 equatorial; C15 on C16 equatorial", "energy_above_the_lowest_kj_per_mol": 6.97}
{"conformer": "4", "shape": "C1-C2-O3-C4 -86°; C2-O3-C4-C5 139°; O3 on C4 axial; C6 on C5 equatorial; C10 on C9 axial; C13 on C9 equatorial; C15 on C16 equatorial", "energy_above_the_lowest_kj_per_mol": 7.70}